**Calculated enthalpies of isomers (isolated molecules, 298.15 K, ±0.3 kcal/mol)**

C11H17N3O3S:

| isomer | relative enthalpy (kcal/mol) |
| --- | --- |
| CCOCO[C@@H]1SCC[C@@H]1NC(=O)c1c[nH]cn1 | 0.0 |
| CCOCO[C@@H]1SCC[C@H]1NC(=O)c1c[nH]cn1 | 2.3 |

C8H14O2:

| isomer | relative enthalpy (kcal/mol) |
| --- | --- |
| C=CC[C@@H](C=O)CCOC | 56.0 |
| CC(C)(CC1CC1)C(=O)O | 24.3 |
| C=C(CO)CO/C=C/CC | 62.7 |
| CC(C)(C)C(=O)CCC=O | 23.7 |
| CC/C=C/[C@@H](C=O)COC | 55.7 |
| CO[C@@H](O)/C=C/C1CCC1 | 63.2 |
| O=C(O)CC1CCCCC1 | 0.0 |
| C=C[C@@H](C)CCOC(C)=O | 26.8 |

C8H20N3O3PS:

| isomer | relative enthalpy (kcal/mol) |
| --- | --- |
| CP(C)[C@@H]1CS[C@H](CN)N[C@@]1(O)[C@@H](O)NO | 4.3 |
| CP(C)[C@@H]1CS[C@@H](CN)N[C@@]1(O)[C@H](O)NO | 0.0 |
| CP(C)[C@@H]1CS[C@@H](CN)N[C@]1(O)[C@@H](O)NO | 5.7 |
| CP(C)[C@@H]1CS[C@@H](CN)N[C@@]1(O)[C@@H](O)NO | 4.2 |